## Bonds broken and formed (calculated, gas phase, 298.15 K, bond dissociation enthalpies in kJ/mol, ±2 kJ/mol)

CC(=O)Nc1ccc(F)nn1 + N -> CC(=O)NN + Fc1cccnn1
Broken: N-C in CC(=O)Nc1ccc(F)nn1 471, N-H in N 449
Formed: N-N in CC(=O)NN 321, C-H in Fc1cccnn1 461
ΔH = 920 - 782 = 138 kJ/mol

CCNS(=O)(=O)c1cccc(S)c1 + Br -> CBr + CNS(=O)(=O)c1cccc(S)c1
Broken: C-C in CCNS(=O)(=O)c1cccc(S)c1 359, Br-H in Br 365
Formed: C-Br in CBr 294, C-H in CNS(=O)(=O)c1cccc(S)c1 401
ΔH = 724 - 695 = 29 kJ/mol